Reaction thermochemistry (computed, isolated molecules, 298.15 K, machine-learned potential, ±0.7 kcal/mol)

reaction: ΔH (kcal/mol) | Gibbs energy of reaction (kcal/mol) | log10 K
- O=C(O)CNC(=O)OCC1CC1 + [H][H] -> CCCCOC(=O)NCC(=O)O: -36.3 | -29.2 | 21.4
- O=C(O)CNC(=O)OCC1CC1 + CN -> CNC(=O)CNC(=O)OCC1CC1 + O: -8.5 | -7.6 | 5.6
- O=C(O)CNC(=O)OCCc1ccccc1 + O[N+](=O)[O-] -> O=C(O)CNC(=O)OCCc1cccc([N+](=O)[O-])c1 + O: -30.1 | -29.1 | 21.3
- O=C(O)CNC(=O)OCCc1ccccc1 + O -> O=C(O)CNC(=O)O + OCCc1ccccc1: 4.0 | 1.1 | -0.8
- O=C(O)CNC(=O)OCCl + O -> O=C(O)CNC(=O)OCO + Cl: -3.4 | -2.7 | 2.0
- O=C(O)CNC(=O)OCCl + C -> CCNC(=O)OCCl + O=CO: 9.3 | 6.8 | -5.0
- O=C(O)CNC(=O)OCO + ClCl -> O=C(NC(Cl)C(=O)O)OCO + Cl: -26.5 | -25.7 | 18.8
- O=C(O)CNC(=O)OCO + O -> NCC(=O)O + O=C(O)OCO: 8.2 | 6.8 | -5.0
- O=C(O)CNC(=O)OC[N+](=O)[O-] + C -> CC(=O)O + CNC(=O)OC[N+](=O)[O-]: 2.5 | -1.0 | 0.8
- O=C(O)CNC(=O)OC[N+](=O)[O-] + O -> O=C(O)CNC(=O)O + O=[N+]([O-])CO: 0.3 | -1.8 | 1.3
- O=C(O)COC(=O)NCC(F)(F)F + O -> O=C(O)CO + O=C(O)NCC(F)(F)F: 1.0 | -1.0 | 0.7
- O=C(O)COC(=O)NCC(F)(F)F + ClCl -> O=C(O)COC(=O)NC(Cl)C(F)(F)F + Cl: -25.7 | -24.7 | 18.1